Reaction energies (calculated, gas phase, 298.15 K, ±0.8 kcal/mol)

| reaction | ΔH (kcal/mol) | ΔG (kcal/mol) |
| --- | --- | --- |
| COCC(=O)OCc1ccc(C#N)cc1 + chlorine (ClCl) ⇌ COCC(=O)OCc1ccc(C#N)cc1Cl + hydrogen chloride (Cl) | -28.1 | -27.3 |
| COCC(=O)OCc1ccncc1 + methane (C) ⇌ CC(=O)OCc1ccncc1 + dimethyl ether (COC) | 1.9 | -0.5 |
| COCCC(=O)OCBr + chlorine (ClCl) ⇌ COC(Cl)CC(=O)OCBr + hydrogen chloride (Cl) | -33.7 | -33.0 |